**Conformers of Cc1ccc(/C=C/[C@H](F)C=O)cc1, computed (gas phase, atoms numbered as in the SMILES, hydrogens last, ±0.4 kJ/mol)**

conformer: shape | relative energy (kJ/mol)
1: C4-C5-C6-C7 3°; C6-C7-C8-F9 3°; C7-C8-C10-O11 -77° | 0.00
2: C4-C5-C6-C7 -17°; C6-C7-C8-F9 3°; C7-C8-C10-O11 -80° | 0.05
3: C4-C5-C6-C7 -173°; C6-C7-C8-F9 -128°; C7-C8-C10-O11 -90° | 2.66
4: C4-C5-C6-C7 -164°; C6-C7-C8-F9 -119°; C7-C8-C10-O11 -43° | 4.33
5: C4-C5-C6-C7 -174°; C6-C7-C8-F9 4°; C7-C8-C10-O11 122° | 9.01